# Deprotonation enthalpies (calculated, gas phase, 298.15 K, ±0.5 kcal/mol)

## C1CC2CCC2CN1

ion formed: atom | deprotonation enthalpy (kcal/mol)
- C1CC2CCC2C[N-]1: N | 389.1

## C1CC2CCC2NCO1

- C1CC2CCC2[N-]CO1: N | 379.5